# Bonds broken and formed, calculated (gas phase, 298.15 K, bond dissociation enthalpies in kJ/mol, ±1.9 kJ/mol)

N#CCN=CCO + N → N#CCN=CCN + O: ΔH -10.2 kJ/mol
  broken: C-O in N#CCN=CCO 353.5, N-H in N 448.6
  formed: C-N in N#CCN=CCN 315.9, O-H in O 496.4